Calculated acidities of O=C(O)COC(=O)c1cccc(Br)c1 (gas phase, 298.15 K, ±2 kJ/mol)

ion formed,atom,deprotonation enthalpy (kJ/mol)
O=C([O-])COC(=O)c1cccc(Br)c1,O,1393.3
O=C(O)[CH-]OC(=O)c1cccc(Br)c1,C,1489.2